# Proton affinities (calculated, isolated molecules, 298.15 K, ±0.5 kcal/mol)

## CSc1csc(C(C)C)n1

ion formed	atom	proton affinity (kcal/mol)
CSc1csc(C(C)C)[nH+]1	N	224.5
C[SH+]c1csc(C(C)C)n1	S	202.9

## CSc1csc(C2CC2)n1

ion formed	atom	proton affinity (kcal/mol)
CSc1csc(C2CC2)[nH+]1	N	223.8
C[SH+]c1csc(C2CC2)n1	S	202.8

## CSc1csc(C=O)n1

ion formed	atom	proton affinity (kcal/mol)
CSc1csc(C=O)[nH+]1	N	212.5
CSc1csc(C=[OH+])n1	O	201.8
C[SH+]c1csc(C=O)n1	S	193.8

## CSc1csc(Cc2ccccc2)n1

ion formed	atom	proton affinity (kcal/mol)
CSc1csc(Cc2ccccc2)[nH+]1	N	227.3
C[SH+]c1csc(Cc2ccccc2)n1	S	204.3

## CSc1csc(Cl)n1

ion formed	atom	proton affinity (kcal/mol)
CSc1csc(Cl)[nH+]1	N	213.3
C[SH+]c1csc(Cl)n1	S	196.6

## CSc1csc(N(C)C)n1

ion formed	atom	proton affinity (kcal/mol)
CSc1csc(N(C)C)[nH+]1	N	230.1
CSc1csc([NH+](C)C)n1	N	214.0
C[SH+]c1csc(N(C)C)n1	S	207.5

## CSc1csc(N)n1

ion formed	atom	proton affinity (kcal/mol)
CSc1csc(N)[nH+]1	N	224.0
C[SH+]c1csc(N)n1	S	204.6
CSc1csc([NH3+])n1	N	199.1

## CSc1csc(OC(C)=O)n1

ion formed	atom	proton affinity (kcal/mol)
CSc1csc(OC(C)=O)[nH+]1	N	222.3
C[SH+]c1csc(OC(C)=O)n1	S	203.9

## CSc1csc(S(C)(=O)=O)n1

ion formed	atom	proton affinity (kcal/mol)
CSc1csc(S(C)(=O)=O)[nH+]1	N	211.7
CSc1csc(S(C)(=O)=[OH+])n1	O	195.5
C[SH+]c1csc(S(C)(=O)=O)n1	S	192.5

## CSc1csc(SC)n1

ion formed	atom	proton affinity (kcal/mol)
CSc1csc(SC)[nH+]1	N	222.7
CSc1nc([SH+]C)cs1	S	201.3
CSc1csc([SH+]C)n1	S	192.7

## CSc1csc([N+](=O)[O-])n1

ion formed	atom	proton affinity (kcal/mol)
CSc1csc([N+](=O)[O-])[nH+]1	N	204.0
C[SH+]c1csc([N+](=O)[O-])n1	S	189.2

## CSc1cscn1

ion formed	atom	proton affinity (kcal/mol)
CSc1csc[nH+]1	N	218.0
C[SH+]c1cscn1	S	199.0